Bonds broken and formed (computed, gas phase, 298.15 K, bond dissociation enthalpies in kJ/mol, ±2 kJ/mol)

NC(=O)CS(=O)(=O)NCF + O (water) -> O=S(=O)(CO)NCF + NC=O (formamide)
Broken: C-C in NC(=O)CS(=O)(=O)NCF 373.5, O-H in O (water) 496.4
Formed: C-O in O=S(=O)(CO)NCF 402.9, C-H in NC=O (formamide) 392.6
ΔH = 869.9 - 795.5 = 74.4 kJ/mol